**Isomers (calculated, gas phase, 298.15 K)**

**C9H12S (±0.5 kcal/mol)**

isomer: enthalpy above the lowest of these (kcal/mol)
- C[C@H](CS)c1ccccc1: 0.0
- CS[C@H](C)c1ccccc1: 1.3
- CSC1=C[C@H]2C=CC[C@@H]1C2: 26.1
- CC#CCC(=S)C1CCC1: 68.5
- CC#C[C@H]1C[C@H]1/C=C\SC: 72.7

**C5H11NO (±0.17 kcal/mol)**

- CC[C@H]1N[C@@H]1CO: 0.0
- CC[C@H]1N[C@H]1CO: 1.3

**C13H14O4 (±0.7 kcal/mol)**

- COC(=O)c1cccc(/C=C/COC(C)=O)c1: 0.0
- CC(=O)OCOC(=O)/C=C/Cc1ccccc1: 0.3
- COC(=O)C(=O)CCC(=O)c1ccc(C)cc1: 2.1
- C=C[C@H](OC(=O)COc1ccccc1)C(C)=O: 24.8

**C16H26F3NO (±0.3 kcal/mol)**

- N[C@H]1C[C@H](O)CC[C@@H]1/C=C\[C@@H]1CCC[C@H](CC(F)(F)F)C1: 0.0
- N[C@H]1C[C@H](O)CC[C@@H]1/C=C\[C@H]1CCC[C@H](CC(F)(F)F)C1: 5.1

**C9H9NO (±0.5 kcal/mol)**

- Nc1ccc(/C=C/C=O)cc1: 0.0
- C=NC(=O)Cc1ccccc1: 3.0
- C#C/C=C\O[C@H](C=C)CC#N: 71.1
- C#CCCC(=O)/N=C\C#CC: 76.8
- C#C[C@H](C=C)O/C=C\CC#N: 77.3

**C8H16N6O2S (±0.3 kcal/mol)**

- C[C@H]1N[C@@H](N(C)c2ncn[nH]2)C[C@@H]1S(N)(=O)=O: 0.0
- C[C@H]1N[C@H](N(C)c2ncn[nH]2)C[C@@H]1S(N)(=O)=O: 0.3
- C[C@H]1N[C@@H](N(C)c2ncn[nH]2)C[C@H]1S(N)(=O)=O: 1.9
- C[C@H]1N[C@H](N(C)c2ncn[nH]2)C[C@H]1S(N)(=O)=O: 2.0